Calculated conformers (isolated molecules, atoms numbered as in the SMILES, hydrogens last, machine-learned potential, ±0.4 kJ/mol)

**O=C(CO)NCCl**

conformer,shape,relative energy (kJ/mol)
1,O1-C2-C3-O4 4°; C2-C3-O4-H10 -4°; O1-C2-N5-C6 10°; C2-N5-C6-Cl7 88°; hydrogen bond O4-H···O1 2.02 Å,0.0
2,O1-C2-C3-O4 180°; C2-C3-O4-H10 177°; O1-C2-N5-C6 8°; C2-N5-C6-Cl7 91°,0.7
3,O1-C2-C3-O4 169°; C2-C3-O4-H10 -91°; O1-C2-N5-C6 -8°; C2-N5-C6-Cl7 -93°,0.9
4,O1-C2-C3-O4 0°; C2-C3-O4-H10 0°; O1-C2-N5-C6 -169°; C2-N5-C6-Cl7 80°; hydrogen bond O4-H···O1 1.99 Å,5.4
5,O1-C2-C3-O4 -124°; C2-C3-O4-H10 68°; O1-C2-N5-C6 -165°; C2-N5-C6-Cl7 77°,18.0

13
O=C(CO)NCCl conformer 1, 0.0 kJ/mol
O 0.9543 0.6149 1.0682
C 0.0544 0.0517 0.4785
C -0.8422 -0.9422 1.1907
O -0.5126 -1.0053 2.5456
N -0.2350 0.2782 -0.8365
C 0.6420 1.0365 -1.6539
Cl 1.9108 0.0230 -2.4354
H -1.8845 -0.6368 1.0661
H -0.7191 -1.9202 0.7135
H 0.2623 -0.4361 2.6500
H -0.8899 -0.3372 -1.2877
H 0.1001 1.5127 -2.4613
H 1.1595 1.7608 -1.0379

13
O=C(CO)NCCl conformer 2, 0.7 kJ/mol
O -1.6462 -0.4330 0.7758
C -0.6484 -0.3336 0.0927
C -0.3050 -1.3907 -0.9344
O 0.8989 -1.0523 -1.6015
N 0.2216 0.7116 0.1602
C 0.0928 1.6967 1.1666
Cl 1.0348 1.2970 2.6547
H -0.2204 -2.3369 -0.3981
H -1.1482 -1.4561 -1.6236
H 1.1197 -1.7521 -2.2163
H 1.0716 0.6370 -0.3726
H -0.9442 1.7611 1.4710
H 0.4730 2.6513 0.8255

13
O=C(CO)NCCl conformer 3, 0.9 kJ/mol
O -1.5433 1.0000 0.3715
C -0.4666 0.4423 0.4160
C 0.2045 0.1225 1.7409
O 1.3182 -0.7459 1.6215
N 0.2616 0.0994 -0.6838
C -0.2762 0.2288 -1.9849
Cl -1.0623 -1.2920 -2.5611
H 0.5649 1.0614 2.1579
H -0.5607 -0.2688 2.4094
H 1.0134 -1.6486 1.7217
H 1.0971 -0.4388 -0.5266
H -1.0486 0.9876 -1.9739
H 0.4980 0.4519 -2.7086

13
O=C(CO)NCCl conformer 4, 5.4 kJ/mol
O 0.8249 -0.6149 1.8722
C 0.2856 -0.2744 0.8383
C 0.0411 1.1949 0.5481
O 0.5106 1.9702 1.6097
N -0.1449 -1.1903 -0.0822
C -0.5686 -0.8706 -1.3928
Cl 0.7954 -0.5924 -2.5501
H 0.5508 1.4615 -0.3824
H -1.0317 1.3573 0.4028
H 0.8714 1.3403 2.2492
H 0.1648 -2.1318 0.0994
H -1.1430 -1.6887 -1.8086
H -1.1564 0.0388 -1.4035

**N#CN1CCC[C@@H]1B(O)O**

conformer,shape,relative energy (kJ/mol)
1,C6-C7-B8-O9 41°; C7-B8-O9-H18 176°; C7-B8-O10-H19 -2°; hydrogen bond O10-H···N1 2.26 Å,0.0
2,C6-C7-B8-O9 -92°; C7-B8-O9-H18 -180°; C7-B8-O10-H19 -177°,20.1
3,C6-C7-B8-O9 93°; C7-B8-O9-H18 -177°; C7-B8-O10-H19 -177°,22.0
4,C6-C7-B8-O9 -23°; C7-B8-O9-H18 -176°; C7-B8-O10-H19 174°,24.4

19
N#CN1CCC[C@@H]1B(O)O conformer 1, 0.0 kJ/mol
N -2.3656 1.3657 1.8781
C -1.3772 0.8230 1.5773
N -0.2930 0.1739 1.1927
C 1.0260 0.8366 1.2408
C 1.7243 0.3119 -0.0085
C 1.1041 -1.0698 -0.2022
C -0.3792 -0.8202 0.0857
B -1.1999 -0.3352 -1.1965
O -0.8988 -0.9662 -2.3652
O -2.1622 0.6193 -1.2076
H 0.9086 1.9186 1.2476
H 1.5494 0.5356 2.1482
H 2.8051 0.2864 0.1060
H 1.4855 0.9469 -0.8630
H 1.5153 -1.7680 0.5277
H 1.2572 -1.4728 -1.1988
H -0.8481 -1.7275 0.4755
H -1.4649 -0.6686 -3.0815
H -2.3866 1.0103 -0.3565

19
N#CN1CCC[C@@H]1B(O)O conformer 2, 20.1 kJ/mol
N 1.2141 -3.1626 0.0401
C 0.8448 -2.0830 0.2723
N 0.4013 -0.8599 0.5343
C 0.7773 -0.1912 1.7929
C 0.7410 1.2925 1.4283
C -0.1989 1.3528 0.2236
C 0.1853 0.0957 -0.5636
B -0.9221 -0.3535 -1.5980
O -1.8653 -1.2424 -1.1930
O -0.8679 0.2374 -2.8262
H 1.7624 -0.5151 2.1269
H 0.0502 -0.4394 2.5660
H 0.4119 1.9104 2.2604
H 1.7343 1.6252 1.1280
H -1.2376 1.2844 0.5518
H -0.0781 2.2560 -0.3694
H 1.1281 0.2915 -1.0889
H -2.5140 -1.4913 -1.8521
H -1.5667 -0.0076 -3.4335

19
N#CN1CCC[C@@H]1B(O)O conformer 3, 22.0 kJ/mol
N 0.0839 2.2982 2.5161
C 0.2372 1.7766 1.4865
N 0.4554 1.1899 0.3140
C -0.3896 1.5450 -0.8419
C -0.4203 0.2646 -1.6778
C 0.8206 -0.5078 -1.2266
C 0.8771 -0.2281 0.2816
B -0.0697 -1.1992 1.1045
O 0.4873 -2.3446 1.5874
O -1.3786 -0.8453 1.2334
H 0.0683 2.3740 -1.3810
H -1.3830 1.8470 -0.5136
H -1.3177 -0.3051 -1.4426
H -0.4175 0.4747 -2.7447
H 0.7645 -1.5707 -1.4533
H 1.7133 -0.1035 -1.7041
H 1.9006 -0.3016 0.6497
H -0.1092 -2.9371 2.0470
H -1.9226 -1.4272 1.7655

19
N#CN1CCC[C@@H]1B(O)O conformer 4, 24.4 kJ/mol
N 1.1801 -3.2305 -0.6913
C 0.9124 -2.1034 -0.5812
N 0.6350 -0.8085 -0.4349
C 1.0560 0.1208 -1.4949
C 0.3090 1.3888 -1.1229
C -1.0464 0.8565 -0.6581
C -0.7056 -0.4189 0.1235
B -0.4853 -0.2332 1.6807
O -0.1366 1.0076 2.1318
O -0.6242 -1.3371 2.4633
H 2.1382 0.2277 -1.4846
H 0.7450 -0.2456 -2.4775
H 0.2291 2.0786 -1.9597
H 0.8154 1.8899 -0.2990
H -1.5874 1.5764 -0.0484
H -1.6606 0.6095 -1.5242
H -1.4214 -1.2162 -0.0808
H 0.0455 1.0678 3.0704
H -0.3982 -1.2304 3.3880

**CC(C)(C)[C@@H]1COC(=O)[C@@H]1S**

conformer,shape,relative energy (kJ/mol)
1,C1-C2-C5-C6 172°; C8-C10-S11-H25 51°,0.0
2,C1-C2-C5-C6 -173°; C8-C10-S11-H25 35°,9.0
3,C1-C2-C5-C6 48°; C8-C10-S11-H25 -55°,9.3
4,C1-C2-C5-C6 47°; C8-C10-S11-H25 177°,13.4
5,C1-C2-C5-C6 -172°; C8-C10-S11-H25 174°,16.2